## Conformers, calculated (isolated molecules, atoms numbered as in the SMILES, hydrogens last, from a machine-learned potential, ±0.4 kJ/mol)

### CO[C@H]1CN(Cl)CCO1

conformer: shape | energy above the lowest (kJ/mol)
1: C1-O2-C3-C4 171°; O2 on C3 axial; Cl6 on N5 equatorial | 0.0
2: C1-O2-C3-C4 174°; O2 on C3 equatorial; Cl6 on N5 axial | 6.3
3: C1-O2-C3-C4 65°; O2 on C3 axial; Cl6 on N5 equatorial | 12.8
4: C1-O2-C3-C4 -70°; O2 on C3 equatorial; Cl6 on N5 axial | 19.0
5: C1-O2-C3-C4 95°; O2 on C3 equatorial; Cl6 on N5 axial | 22.4

### C1C[C@H]2CC[C@H]2CO1

conformer: shape; energy above the lowest (kJ/mol)
1: differs in other angles; 0.0
2: differs in other angles; 15.2

### C=C[C@H]1C[C@H](C)[C@@H](C#N)CN1

conformer: shape | energy above the lowest (kJ/mol)
1: C1-C2-C3-C4 -137°; C2 on C3 axial; C6 on C5 equatorial; C8 on C7 equatorial | 0.0
2: C1-C2-C3-C4 11°; C2 on C3 axial; C6 on C5 equatorial; C8 on C7 equatorial | 1.5
3: C1-C2-C3-C4 -131°; C2 on C3 equatorial; C6 on C5 axial; C8 on C7 axial | 1.9
4: C1-C2-C3-C4 1°; C2 on C3 equatorial; C6 on C5 axial; C8 on C7 axial | 2.2
5: C1-C2-C3-C4 118°; C2 on C3 equatorial; C6 on C5 axial; C8 on C7 axial | 2.2

### C=C[C@H]1C[C@@H](C)[C@H](C#N)CN1

1: C1-C2-C3-C4 117°; C2 on C3 equatorial; C6 on C5 equatorial; C8 on C7 equatorial | 0.0
2: C1-C2-C3-C4 -111°; C2 on C3 equatorial; C6 on C5 equatorial; C8 on C7 equatorial | 1.8
3: C1-C2-C3-C4 -133°; C2 on C3 equatorial; C6 on C5 equatorial; C8 on C7 equatorial | 5.3
4: C1-C2-C3-C4 2°; C2 on C3 equatorial; C6 on C5 equatorial; C8 on C7 equatorial | 5.4
5: C1-C2-C3-C4 114°; C2 on C3 equatorial; C6 on C5 equatorial; C8 on C7 equatorial | 9.2

### C=C[C@H]1C[C@@H](C)[C@@H](C#N)CN1

1: C1-C2-C3-C4 -132°; C2 on C3 equatorial; C6 on C5 equatorial; C8 on C7 axial | 0.0
2: C1-C2-C3-C4 0°; C2 on C3 equatorial; C6 on C5 equatorial; C8 on C7 axial | 0.0
3: C1-C2-C3-C4 118°; C2 on C3 equatorial; C6 on C5 equatorial; C8 on C7 axial | 0.2
4: C1-C2-C3-C4 4°; C2 on C3 equatorial; C6 on C5 equatorial; C8 on C7 axial | 8.3
5: C1-C2-C3-C4 119° | 24.9

### CN(C)/C=N/COC(F)(F)F

1: C1-N2-C4-N5 -160°; C4-N5-C6-O7 -8°; N5-C6-O7-C8 153°; C6-O7-C8-F9 176° | 0.0
2: C1-N2-C4-N5 5°; C4-N5-C6-O7 115°; N5-C6-O7-C8 -65°; C6-O7-C8-F9 -161° | 1.2
3: C1-N2-C4-N5 -164°; C4-N5-C6-O7 -117°; N5-C6-O7-C8 91°; C6-O7-C8-F9 -177° | 1.3
4: C1-N2-C4-N5 -166°; C4-N5-C6-O7 111°; N5-C6-O7-C8 -66°; C6-O7-C8-F9 -43° | 1.4
5: C1-N2-C4-N5 166°; C4-N5-C6-O7 110°; N5-C6-O7-C8 94°; C6-O7-C8-F9 64° | 3.0